# Calculated bonds broken and formed (isolated molecules, 298.15 K, bond dissociation enthalpies in kJ/mol, from a machine-learned potential, ±3 kJ/mol)

CC(=O)Nc1ncnc2nc3c(cc12)CC(OC(F)(F)F)CC3 + ClCl (chlorine) -> Cl (hydrogen chloride) + CC(=O)Nc1ncnc2nc3c(c(Cl)c12)CC(OC(F)(F)F)CC3
Broken: H-C in CC(=O)Nc1ncnc2nc3c(cc12)CC(OC(F)(F)F)CC3 461, Cl-Cl in ClCl (chlorine) 242
Formed: H-Cl in Cl (hydrogen chloride) 431, C-Cl in CC(=O)Nc1ncnc2nc3c(c(Cl)c12)CC(OC(F)(F)F)CC3 378
ΔH = 703 - 809 = -106 kJ/mol

CC(=O)Nc1ncon1 + S (hydrogen sulfide) -> CC(=O)NS + c1ncon1
Broken: N-C in CC(=O)Nc1ncon1 493, S-H in S (hydrogen sulfide) 380
Formed: N-S in CC(=O)NS 304, C-H in c1ncon1 499
ΔH = 873 - 803 = 70 kJ/mol